## Electron affinities of radicals, computed (isolated molecules, 298.15 K, ±0.5 kcal/mol)

radical,anion,electron affinity (kcal/mol)
[CH2]C(=O)OC1CC(=O)N(CO)C1,[CH2-]C(=O)OC1CC(=O)N(CO)C1,51.1
[CH2]C(=O)c1cnc[nH]1,[CH2-]C(=O)c1cnc[nH]1,52.3
[CH2]C(=O)OC=CCOCC=C,C=CCOCC=COC([CH2-])=O,53.2
CC(=O)OC1[CH]C(=O)N(CO)C1,CC(=O)OC1[CH-]C(=O)N(CO)C1,55.8
C#CC(O)(C[CH]C(=O)O)OC,C#CC(O)(C[CH-]C(=O)O)OC,56.6
CC(=O)OC1CC(=O)N(C[O])C1,CC(=O)OC1CC(=O)N(C[O-])C1,62.4
[CH2]C(=O)Oc1ccc(C(=O)O)nc1,[CH2-]C(=O)Oc1ccc(C(=O)O)nc1,65.0
CCc1ccc2c(c1)[N]C(c1ccccc1)=N2,CCc1ccc2nc(-c3ccccc3)[n-]c2c1,71.8
CC(=O)C1=CN=C[N]1,CC(=O)c1cnc[n-]1,75.0
[C]#Cc1cccc(C2CC2)n1,[C-]#Cc1cccc(C2CC2)n1,76.8
C=CC=C(C([NH])=O)C(=O)Cl,C=CC=C(C([NH-])=O)C(=O)Cl,81.0
CC(=O)Oc1ccc(C([O])=O)nc1,CC(=O)Oc1ccc(C(=O)[O-])nc1,83.8
[C]#CC(O)(CCC(=O)O)OC,[C-]#CC(O)(CCC(=O)O)OC,85.4
C#CC(O)(CCC([O])=O)OC,C#CC(O)(CCC(=O)[O-])OC,94.6